A relaxed molecule: calculated positions (Å); atoms in the order of the SMILES, hydrogens last

NCC[C@@H](CO)c1ccc(C(F)(F)F)cc1:

Bonds of each atom but hydrogen, with their lengths:
N1: C2 1.469, H17 1.011, H18 1.012
C2: N1 1.469, C3 1.524, H19 1.091, H20 1.093
C3: C2 1.524, C4 1.538, H21 1.095, H22 1.092
C4: C3 1.538, C5 1.535, C7 1.510, H23 1.094
C5: C4 1.535, O6 1.404, H24 1.099, H25 1.089
O6: C5 1.404, H26 0.974
C7: C4 1.510, C8 1.395, C16 1.397
C8: C7 1.395, C9 1.389, H27 1.081
C9: C8 1.389, C10 1.390, H28 1.080
C10: C9 1.390, C11 1.498, C15 1.389
C11: C10 1.498, F12 1.337, F13 1.342, F14 1.339
F12: C11 1.337
F13: C11 1.342
F14: C11 1.339
C15: C10 1.389, C16 1.388, H29 1.081
C16: C7 1.397, C15 1.388, H30 1.080

atom x y z
N1 2.088 1.289 -3.274
C2 0.741 0.706 -3.219
C3 0.174 0.718 -1.804
C4 0.675 -0.376 -0.846
C5 2.142 -0.240 -0.414
O6 3.062 -0.539 -1.431
C7 -0.202 -0.418 0.382
C8 -0.911 -1.574 0.711
C9 -1.712 -1.628 1.845
C10 -1.808 -0.514 2.671
C11 -2.713 -0.551 3.864
F12 -2.326 0.305 4.816
F13 -3.974 -0.225 3.540
F14 -2.763 -1.768 4.419
C15 -1.106 0.645 2.364
C16 -0.310 0.689 1.228
H17 2.050 2.271 -3.036
H18 2.458 1.233 -4.214
H19 0.811 -0.323 -3.575
H20 0.043 1.232 -3.875
H21 0.351 1.703 -1.359
H22 -0.910 0.614 -1.883
H23 0.587 -1.340 -1.355
H24 2.304 0.769 -0.010
H25 2.329 -0.945 0.395
H26 2.949 0.139 -2.121
H27 -0.834 -2.443 0.072
H28 -2.252 -2.531 2.089
H29 -1.177 1.507 3.012
H30 0.234 1.595 1.003